Calculated dissociation curves of C=C and Clc1ccccc1, C···C (isolated molecules, molecules kept rigid in the shapes that they have in contact, zero with the same shapes far apart, machine-learned potential, ±0.4 kJ/mol):

distance (Å): energy (kJ/mol)
3.36: -4
3.56: -8
3.76: -9
3.96: -8
4.16: -7
4.46: -6
4.76: -4
5.26: -3
5.76: -2
6.76: -1
7.76: 0
9.76: 0